Calculated conformers of [N-]=[N+]=NCC(=O)NCC=O (gas phase, atoms numbered as in the SMILES, hydrogens last, ±0.1 kcal/mol):

| conformer | shape | relative energy (kcal/mol) |
| --- | --- | --- |
| 1 | N2-N3-C4-C5 -180°; N3-C4-C5-O6 -180°; C4-C5-N7-C8 -180°; C5-N7-C8-C9 179°; N7-C8-C9-O10 0° | 0.00 |
| 2 | N2-N3-C4-C5 90°; N3-C4-C5-O6 -173°; C4-C5-N7-C8 176°; C5-N7-C8-C9 -174°; N7-C8-C9-O10 1° | 0.20 |
| 3 | N2-N3-C4-C5 168°; N3-C4-C5-O6 179°; C4-C5-N7-C8 -169°; C5-N7-C8-C9 80°; N7-C8-C9-O10 4° | 1.17 |
| 4 | N2-N3-C4-C5 -85°; N3-C4-C5-O6 171°; C4-C5-N7-C8 -168°; C5-N7-C8-C9 83°; N7-C8-C9-O10 4° | 1.34 |
| 5 | N2-N3-C4-C5 67°; N3-C4-C5-O6 -35°; C4-C5-N7-C8 176°; C5-N7-C8-C9 -177°; N7-C8-C9-O10 0° | 1.52 |